# Reaction enthalpies from bond strengths, calculated (gas phase, 298.15 K, bond dissociation enthalpies in kcal/mol, from a machine-learned potential, ±0.5 kcal/mol)

O=CCCc1ccco1 + Cl (hydrogen chloride) → Clc1ccco1 (2-chlorofuran) + CCC=O (propanal): ΔH 12.3 kcal/mol
  broken: C-C in O=CCCc1ccco1 112.1, Cl-H in Cl (hydrogen chloride) 103.0
  formed: C-Cl in Clc1ccco1 (2-chlorofuran) 101.1, C-H in CCC=O (propanal) 101.7